**Enthalpies of isomers (calculated, gas phase, 298.15 K, from a machine-learned potential, ±0.2 kcal/mol)**

C7H12O2

| isomer | ΔH relative to the lowest isomer listed (kcal/mol) |
| --- | --- |
| C=C(C)C[C@H](O)[C@H]1CO1 | 0.0 |
| C=C(C)C[C@H](O)[C@@H]1CO1 | 0.3 |

C6H4N4O

| isomer | ΔH relative to the lowest isomer listed (kcal/mol) |
| --- | --- |
| N#Cc1cnc(/C=C\O)nn1 | 0.0 |
| N#Cc1cnc(/C=C/O)nn1 | 6.6 |